**Bond lengths and angles (calculated, isolated molecules, atoms numbered as in the SMILES, hydrogens last)**

**CC(=O)[C@@H]1NCCC[C@@H]1[C@@H](C(=O)C1CC1)[N+](=O)[O-]**

bond: length (Å)
- C1-C2: 1.505
- C2=O3: 1.212
- C2-C4: 1.531
- C4-N5: 1.460
- N5-C6: 1.462
- C6-C7: 1.523
- C7-C8: 1.525
- C8-C9: 1.532
- C9-C10: 1.528
- C10-C11: 1.533
- C11=O12: 1.211
- C11-C13: 1.479
- C13-C14: 1.520
- C14-C15: 1.483
- C10-N16: 1.507
- N16=O17: 1.218
- N16-O18: 1.226
- C9-C4: 1.541
- C15-C13: 1.515

angle: value (degrees)
- C1-C2-O3: 121.8
- C1-C2-C4: 116.0
- O3-C2-C4: 122.2
- C2-C4-N5: 107.9
- C2-C4-C9: 115.3
- N5-C4-C9: 112.3
- C4-N5-C6: 112.3
- N5-C6-C7: 113.6
- C6-C7-C8: 110.7
- C7-C8-C9: 109.9
- C8-C9-C10: 110.8
- C8-C9-C4: 110.6
- C10-C9-C4: 114.6
- C9-C10-C11: 110.7

**CC(=O)[C@@H]1NCCC[C@@H]1[C@H](C(=O)C1CC1)[N+](=O)[O-]**

bond: length (Å)
- C1-C2: 1.510
- C2=O3: 1.213
- C2-C4: 1.533
- C4-N5: 1.461
- N5-C6: 1.458
- C6-C7: 1.519
- C7-C8: 1.525
- C8-C9: 1.533
- C9-C10: 1.524
- C10-C11: 1.533
- C11=O12: 1.211
- C11-C13: 1.477
- C13-C14: 1.515
- C14-C15: 1.483
- C10-N16: 1.509
- N16=O17: 1.221
- N16-O18: 1.221
- C9-C4: 1.536
- C15-C13: 1.518

angle: value (degrees)
- C1-C2-O3: 120.8
- C1-C2-C4: 115.9
- O3-C2-C4: 123.3
- C2-C4-N5: 112.2
- C2-C4-C9: 115.2
- N5-C4-C9: 107.4
- C4-N5-C6: 112.9
- N5-C6-C7: 108.6
- C6-C7-C8: 110.6
- C7-C8-C9: 110.9
- C8-C9-C10: 110.9
- C8-C9-C4: 110.4
- C10-C9-C4: 113.7
- C9-C10-C11: 115.7